# Geometry and vibrations, computed (isolated molecules, Å, at the energy minimum)

## CN(CC(=O)c1nnon1)c1cc(Cc2oncc2NN)nnn1, C11H12N10O3

36
CN(CC(=O)c1nnon1)c1cc(Cc2oncc2NN)nnn1 C11H12N10O3
C -1.27 1.19 -2.09
N 0.16 0.98 -1.96
C 0.79 0.05 -2.87
C 0.71 -1.38 -2.35
O 0.06 -1.70 -1.39
C 1.48 -2.40 -3.12
N 1.56 -3.73 -2.78
N 2.28 -4.29 -3.63
O 2.69 -3.31 -4.57
N 2.16 -2.14 -4.20
C 0.73 1.11 -0.73
C 0.09 1.69 0.36
C 0.80 1.70 1.54
C 0.19 2.18 2.82
C -1.05 1.40 3.12
O -2.15 2.09 3.50
N -3.20 1.19 3.66
C -2.71 0.01 3.39
C -1.33 0.07 3.04
N -0.49 -1.01 2.76
N -1.03 -1.86 1.75
N 2.06 1.22 1.62
N 2.62 0.71 0.54
N 1.99 0.63 -0.60
H -1.84 0.47 -1.50
H -1.53 2.20 -1.78
H -1.54 1.08 -3.14
H 1.84 0.30 -3.02
H 0.30 0.10 -3.84
H -0.93 2.05 0.33
H 0.93 2.09 3.62
H -0.09 3.23 2.74
H -3.35 -0.86 3.43
H 0.45 -0.71 2.57
H -0.68 -2.79 1.93
H -0.71 -1.58 0.83

Vibrational wavenumbers, cm⁻¹: 11, 17, 27, 38, 42, 60, 80, 85, 110, 134, 150, 173, 177, 190, 203, 215, 251, 268, 308, 321, 331, 363, 392, 402, 458, 486, 494, 512, 534, 574, 576, 596, 623, 629, 656, 665, 721, 736, 762, 780, 802, 811, 814, 874, 896, 908, 927, 947, 950, 968, 978, 995, 1001, 1008, 1039, 1054, 1066, 1106, 1107, 1148, 1154, 1157, 1176, 1184, 1231, 1237, 1268, 1290, 1326, 1329, 1335, 1344, 1395, 1411, 1441, 1449, 1453, 1476, 1489, 1491, 1498, 1505, 1528, 1536, 1548, 1566, 1634, 1677, 1707, 1781, 3024, 3061, 3073, 3110, 3113, 3129, 3148, 3217, 3263, 3468, 3508, 3584
Zero-point energy: 164.2 kcal/mol
Entropy at 298.15 K (vibrations below 60 cm^-1 counted as 60): 641.0 J/(mol K)
Rotational constants (GHz): 0.495, 0.128, 0.120

## CN(C[C@H](C(F)F)[C@H](OC(=O)O)OC(F)(F)F)c1ccccc1, C13H14F5NO4

37
CN(C[C@H](C(F)F)[C@H](OC(=O)O)OC(F)(F)F)c1ccccc1 C13H14F5NO4
C -2.03 2.28 0.89
N -0.81 1.61 0.51
C -0.51 0.32 1.05
C -0.80 -0.87 0.11
C -2.27 -1.25 0.10
F -3.02 -0.18 -0.27
F -2.66 -1.60 1.36
C 0.02 -2.08 0.54
O 1.38 -1.79 0.30
C 2.24 -2.06 1.30
O 1.95 -2.44 2.40
O 3.46 -1.80 0.85
O -0.36 -3.17 -0.29
C -0.13 -4.41 0.20
F 1.17 -4.65 0.38
F -0.60 -5.27 -0.68
F -0.73 -4.61 1.37
C -0.01 2.16 -0.48
C -0.36 3.37 -1.10
C 0.45 3.94 -2.07
C 1.62 3.32 -2.48
C 1.98 2.11 -1.88
C 1.18 1.53 -0.90
H -1.82 3.29 1.27
H -2.50 1.72 1.69
H -2.74 2.36 0.07
H 0.55 0.28 1.33
H -1.08 0.19 1.97
H -0.51 -0.62 -0.91
H -2.50 -2.07 -0.57
H -0.12 -2.33 1.59
H 4.07 -1.98 1.58
H -1.27 3.88 -0.82
H 0.15 4.87 -2.52
H 2.25 3.76 -3.24
H 2.88 1.60 -2.18
H 1.49 0.59 -0.48

Vibrational wavenumbers, cm⁻¹: 18, 22, 26, 41, 49, 57, 60, 73, 90, 114, 131, 160, 183, 191, 219, 246, 251, 282, 289, 302, 346, 355, 408, 426, 451, 482, 505, 518, 530, 545, 566, 572, 611, 625, 630, 673, 688, 694, 708, 726, 760, 770, 796, 830, 873, 885, 903, 964, 977, 990, 992, 1003, 1017, 1058, 1076, 1081, 1108, 1117, 1138, 1152, 1154, 1164, 1176, 1181, 1214, 1219, 1224, 1252, 1267, 1282, 1297, 1316, 1347, 1371, 1383, 1390, 1394, 1412, 1421, 1433, 1440, 1456, 1472, 1494, 1494, 1511, 1535, 1550, 1624, 1656, 1839, 3014, 3044, 3069, 3078, 3111, 3127, 3138, 3146, 3181, 3187, 3209, 3219, 3221, 3809
Zero-point energy: 172.8 kcal/mol
Entropy at 298.15 K (vibrations below 60 cm^-1 counted as 60): 649.3 J/(mol K)
Rotational constants (GHz): 0.384, 0.165, 0.135

## CN(C[C@H](C(F)F)[C@@H](OC(=O)O)OC(F)(F)F)c1ccccc1, C13H14F5NO4

37
CN(C[C@H](C(F)F)[C@@H](OC(=O)O)OC(F)(F)F)c1ccccc1 C13H14F5NO4
C -1.40 -2.84 0.04
N -1.28 -1.40 -0.04
C -0.63 -0.69 1.03
C 0.87 -0.39 0.80
C 1.75 -1.52 1.29
F 3.05 -1.23 1.05
F 1.46 -2.66 0.61
C 1.30 0.90 1.47
O 0.58 2.00 0.94
C 1.18 2.62 -0.09
O 2.24 2.32 -0.57
O 0.39 3.61 -0.49
O 0.95 0.82 2.84
C 1.76 1.49 3.69
F 2.97 0.93 3.74
F 1.22 1.42 4.89
F 1.92 2.76 3.35
C -1.43 -0.78 -1.28
C -1.65 -1.54 -2.44
C -1.83 -0.92 -3.67
C -1.78 0.46 -3.79
C -1.56 1.22 -2.64
C -1.38 0.62 -1.41
H -1.36 -3.13 1.09
H -0.61 -3.37 -0.50
H -2.37 -3.15 -0.36
H -0.75 -1.27 1.94
H -1.15 0.26 1.22
H 1.05 -0.27 -0.27
H 1.64 -1.72 2.35
H 2.37 1.07 1.35
H 0.83 4.03 -1.23
H -1.68 -2.62 -2.39
H -1.99 -1.53 -4.54
H -1.92 0.94 -4.75
H -1.53 2.30 -2.70
H -1.24 1.24 -0.54

Vibrational wavenumbers, cm⁻¹: 15, 24, 29, 35, 45, 58, 64, 77, 85, 96, 137, 139, 180, 192, 215, 250, 277, 280, 314, 320, 347, 388, 422, 427, 453, 472, 494, 504, 531, 545, 555, 589, 607, 616, 626, 640, 653, 701, 708, 735, 762, 779, 795, 835, 881, 891, 926, 971, 978, 989, 994, 1011, 1020, 1056, 1082, 1090, 1109, 1116, 1138, 1141, 1153, 1162, 1174, 1187, 1214, 1219, 1227, 1252, 1262, 1280, 1312, 1325, 1328, 1354, 1377, 1395, 1401, 1405, 1411, 1429, 1435, 1458, 1472, 1494, 1496, 1510, 1534, 1546, 1624, 1655, 1832, 3015, 3063, 3071, 3080, 3096, 3108, 3133, 3136, 3179, 3186, 3208, 3222, 3226, 3811
Zero-point energy: 172.8 kcal/mol
Entropy at 298.15 K (vibrations below 60 cm^-1 counted as 60): 648.4 J/(mol K)
Rotational constants (GHz): 0.384, 0.179, 0.145

## CN(CC(C)(C)C)[C@H]1CCCN(C(F)(F)F)C1, C12H23F3N2

40
CN(CC(C)(C)C)[C@H]1CCCN(C(F)(F)F)C1 C12H23F3N2
C -0.97 1.39 1.49
N -0.19 0.35 0.85
C -0.20 -0.89 1.63
C 1.18 -1.27 2.18
C 1.03 -2.56 2.98
C 1.69 -0.15 3.09
C 2.16 -1.48 1.04
C -0.50 0.14 -0.56
C -1.98 -0.03 -0.90
C -2.16 -0.25 -2.40
C -1.52 0.88 -3.18
N -0.10 0.97 -2.83
C 0.63 1.82 -3.67
F 1.93 1.80 -3.36
F 0.25 3.12 -3.61
F 0.50 1.45 -4.94
C 0.10 1.27 -1.40
H -2.03 1.13 1.64
H -0.54 1.60 2.47
H -0.92 2.32 0.92
H -0.56 -1.72 1.01
H -0.90 -0.80 2.46
H 1.99 -2.87 3.40
H 0.34 -2.42 3.82
H 0.66 -3.37 2.36
H 2.67 -0.41 3.50
H 1.01 0.01 3.93
H 1.79 0.78 2.53
H 2.25 -0.58 0.43
H 1.83 -2.30 0.39
H 3.15 -1.74 1.42
H 0.03 -0.77 -0.86
H -2.53 0.87 -0.60
H -2.40 -0.87 -0.33
H -1.69 -1.19 -2.70
H -3.21 -0.31 -2.66
H -1.59 0.70 -4.25
H -2.03 1.83 -2.95
H 1.16 1.33 -1.19
H -0.37 2.23 -1.15

Vibrational wavenumbers, cm⁻¹: 26, 38, 50, 69, 102, 125, 145, 177, 213, 230, 246, 252, 260, 278, 289, 296, 306, 314, 346, 366, 382, 404, 432, 448, 462, 477, 489, 528, 596, 603, 632, 697, 762, 801, 837, 875, 898, 917, 926, 942, 953, 954, 959, 977, 988, 1019, 1051, 1063, 1075, 1078, 1133, 1148, 1150, 1157, 1173, 1175, 1201, 1229, 1246, 1254, 1284, 1296, 1297, 1301, 1314, 1342, 1355, 1376, 1384, 1385, 1394, 1396, 1397, 1400, 1415, 1425, 1434, 1461, 1484, 1488, 1490, 1494, 1496, 1496, 1502, 1506, 1512, 1512, 1520, 1523, 1529, 2964, 2979, 2986, 2991, 3020, 3020, 3026, 3027, 3032, 3043, 3048, 3078, 3084, 3092, 3095, 3095, 3096, 3102, 3110, 3113, 3127, 3129, 3136
Zero-point energy: 219.9 kcal/mol
Entropy at 298.15 K (vibrations below 60 cm^-1 counted as 60): 563.4 J/(mol K)
Rotational constants (GHz): 0.826, 0.225, 0.207

## CN(CC(C)(C)C)c1cnco1, C9H16N2O

28
CN(CC(C)(C)C)c1cnco1 C9H16N2O
C 0.74 -2.14 0.53
N 0.55 -0.87 -0.16
C 0.39 0.30 0.71
C -1.06 0.80 0.81
C -1.97 -0.29 1.35
C -1.06 1.99 1.76
C -1.55 1.24 -0.57
C 1.38 -0.74 -1.24
C 2.26 -1.56 -1.87
N 2.75 -0.91 -3.01
C 2.16 0.23 -2.99
O 1.30 0.42 -1.95
H 0.00 -2.22 1.33
H 1.74 -2.23 0.97
H 0.58 -2.96 -0.17
H 1.01 1.11 0.33
H 0.75 0.05 1.71
H -1.99 -1.15 0.69
H -2.99 0.08 1.45
H -1.64 -0.62 2.34
H -2.06 2.40 1.86
H -0.71 1.70 2.75
H -0.41 2.79 1.39
H -0.93 2.04 -0.97
H -2.58 1.61 -0.50
H -1.53 0.41 -1.27
H 2.58 -2.55 -1.60
H 2.27 1.06 -3.68

Vibrational wavenumbers, cm⁻¹: 50, 58, 78, 153, 200, 210, 233, 242, 275, 289, 300, 313, 360, 377, 402, 423, 466, 526, 651, 685, 698, 760, 770, 800, 904, 921, 931, 951, 955, 960, 968, 1016, 1054, 1068, 1109, 1122, 1151, 1156, 1228, 1242, 1253, 1279, 1300, 1323, 1357, 1391, 1400, 1402, 1416, 1430, 1459, 1485, 1487, 1492, 1495, 1504, 1512, 1514, 1516, 1529, 1570, 1658, 2987, 3006, 3021, 3024, 3031, 3087, 3095, 3095, 3099, 3104, 3108, 3111, 3117, 3154, 3286, 3290
Zero-point energy: 153.6 kcal/mol
Entropy at 298.15 K (vibrations below 60 cm^-1 counted as 60): 460.0 J/(mol K)
Rotational constants (GHz): 1.842, 0.584, 0.494

## CN(CC(C)(C)S)c1ncc2cc(Cl)cnc2n1, C12H15ClN4S

33
CN(CC(C)(C)S)c1ncc2cc(Cl)cnc2n1 C12H15ClN4S
C 2.41 1.59 0.08
N 1.07 1.08 0.32
C 0.42 1.36 1.59
C 0.64 0.28 2.67
C 0.10 -1.07 2.23
C 2.12 0.16 3.04
S -0.20 0.85 4.19
C 0.37 0.53 -0.70
N 1.08 0.40 -1.87
C 0.44 -0.15 -2.87
C -0.91 -0.57 -2.79
C -1.61 -1.17 -3.85
C -2.91 -1.52 -3.61
Cl -3.88 -2.26 -4.83
C -3.48 -1.28 -2.34
N -2.84 -0.73 -1.33
C -1.54 -0.37 -1.54
N -0.89 0.18 -0.50
H 2.40 2.37 -0.69
H 2.78 2.02 1.01
H 3.08 0.80 -0.24
H 0.79 2.31 1.97
H -0.65 1.46 1.41
H -0.96 -1.02 1.99
H 0.63 -1.42 1.34
H 0.24 -1.80 3.03
H 2.52 1.11 3.38
H 2.25 -0.58 3.83
H 2.69 -0.18 2.17
H -1.45 0.78 3.70
H 0.99 -0.27 -3.80
H -1.15 -1.33 -4.81
H -4.51 -1.57 -2.17

Vibrational wavenumbers, cm⁻¹: 31, 40, 49, 75, 101, 145, 162, 180, 205, 211, 230, 243, 280, 286, 299, 310, 315, 347, 358, 360, 416, 423, 442, 457, 476, 539, 552, 563, 601, 656, 687, 756, 767, 824, 831, 837, 882, 908, 910, 926, 963, 967, 971, 982, 1007, 1031, 1055, 1114, 1131, 1150, 1170, 1178, 1218, 1252, 1262, 1275, 1325, 1343, 1364, 1379, 1388, 1404, 1422, 1424, 1443, 1462, 1469, 1481, 1486, 1490, 1497, 1510, 1512, 1516, 1562, 1586, 1640, 1657, 2695, 3032, 3035, 3048, 3060, 3109, 3112, 3115, 3120, 3129, 3136, 3144, 3158, 3172, 3193
Zero-point energy: 163.0 kcal/mol
Entropy at 298.15 K (vibrations below 60 cm^-1 counted as 60): 559.2 J/(mol K)
Rotational constants (GHz): 0.799, 0.154, 0.135